Electron affinities of radicals, computed (isolated molecules, 298.15 K, ±0.4 kcal/mol)

radical,anion,electron affinity (kcal/mol)
C=CCC#CC[NH],C=CCC#CC[NH-],23.2
[CH2]S(=O)CC#CCC=C,C=CCC#CCS([CH2-])=O,44.3
C=CCC#C[CH]S(C)=O,C=CCC#C[CH-]S(C)=O,44.8
C=CCC#CC[O],C=CCC#CC[O-],48.6
CC#CB([O])O,CC#CB([O-])O,74.2